## Computed enthalpies of isomers (gas phase, 298.15 K)

### C11H15ClO2S (±1 kJ/mol)

isomer: ΔH relative to the lowest isomer listed (kJ/mol)
COc1ccc([C@@H](Cl)CC[S@](C)=O)cc1: 3
COc1ccc([C@@H](Cl)CC[S@@](C)=O)cc1: 0

### C9H9BrS (±2 kJ/mol)

C#CC[C@@H](Br)Cc1cccs1: 138
Br/C=C\[C@@H]1C[C@@H]1c1cccs1: 118
S=C(CBr)Cc1ccccc1: 8
S=C(Br)CCc1ccccc1: 6
Sc1cccc(/C=C/CBr)c1: 5
Cc1ccc(CC(=S)Br)cc1: 0

### C8H8BNO3 (±2 kJ/mol)

O=CCBc1ccc([N+](=O)[O-])cc1: 699
OB(O)c1ccc(-c2ccco2)[nH]1: 121
N#Cc1ccc(COB(O)O)cc1: 0

### C14H13FO (±1.1 kJ/mol)

C=C[C@@H](O/C=C\C#CC)c1ccc(F)cc1: 1
C=C[C@@H](O/C=C/C#CC)c1ccc(F)cc1: 0

### C15H13N (±3 kJ/mol)

C#CC[C@@H](c1ccccc1)c1ccncc1: 221
C(#Cc1ccncc1)CCc1ccccc1: 200
Cc1ccc(CC#Cc2ccncc2)cc1: 199
C(=CCc1ccccc1)=Cc1ccncc1: 198
Nc1ccc(CC#Cc2ccccc2)cc1: 177
Nc1ccc(C=C=Cc2ccccc2)cc1: 158
C(/C=C/c1ccncc1)=C\c1ccccc1: 123
C(=C\c1ccccc1)/C=N/c1ccccc1: 114
N#CCC(c1ccccc1)c1ccccc1: 56
N#Cc1ccc(CCc2ccccc2)cc1: 42
c1ccc(Cc2c[nH]c3ccccc23)cc1: 16
Cc1ccc(-c2c[nH]c3ccccc23)cc1: 0

### C8H10O3 (±0.9 kJ/mol)

C#C[C@@H]1COC(=O)[C@@H]1COC: 4
C#C[C@@H]1COC(=O)[C@H]1COC: 0